Calculated positions (Å), relaxed molecules. Atoms in no particular order

{"atoms": ["H", "C", "H", "C", "F", "H", "H", "H", "O", "O", "C", "O"],
 "positions": [[0.025, -0.684, -2.541], [-0.626, -1.229, -1.863], [0.96, 1.897, 1.252], [0.054, 0.008, -0.035], [-0.505, 1.375, 2.498], [-1.614, -0.779, -1.87], [1.421, 0.896, 2.694], [-0.677, -2.275, -2.136], [-0.219, 1.041, -0.578], [-0.086, -1.21, -0.536], [0.692, 1.078, 1.913], [0.575, -0.12, 1.202]]}

Bonds of each atom but hydrogen, with their lengths:
C2: H1 1.087, H6 1.086, H8 1.082, O10 1.433
C4: O9 1.199, O10 1.324, O12 1.348
F5: C11 1.365
O9: C4 1.199
O10: C2 1.433, C4 1.324
C11: H3 1.086, F5 1.365, H7 1.084, O12 1.398
O12: C4 1.348, C11 1.398

Double bond: C4=O9

SMILES: COC(=O)OCF

Atoms in the order of the SMILES: C2, O10, C4, O9, O12, C11, F5


{"atoms": ["H", "O", "C", "C", "H", "H", "H", "O", "C", "H", "H", "H", "C", "H", "H", "Si", "H", "C", "H", "H"],
 "positions": [[0.907, -1.901, 2.232], [-0.014, -1.801, 0.316], [-0.014, -2.136, 1.713], [-0.449, 0.406, 1.41], [-2.272, 1.681, -0.176], [1.568, 0.095, -2.737], [-0.654, -0.269, -1.787], [1.91, 0.075, -0.694], [1.297, 0.652, -1.835], [1.718, 1.652, -1.927], [1.411, -0.719, -0.461], [-0.463, -3.093, 1.942], [-0.22, 0.731, -1.701], [-0.63, 1.316, -2.53], [0.615, 0.47, 1.639], [-0.804, 1.489, -0.091], [-0.176, 2.81, 0.122], [-0.836, -1.033, 1.219], [-0.999, 0.806, 2.265], [-1.894, -1.231, 1.082]]}

Bonds of each atom but hydrogen, with their lengths:
O2: C3 1.437, C18 1.443
C3: H1 1.083, O2 1.437, H12 1.082, C18 1.462
C4: H15 1.090, Si16 1.885, C18 1.502, H19 1.092
O8: C9 1.418, H11 0.966
C9: H6 1.094, O8 1.418, H10 1.089, C13 1.525
C13: H7 1.094, C9 1.525, H14 1.094, Si16 1.873
Si16: C4 1.885, H5 1.483, C13 1.873, H17 1.478
C18: O2 1.443, C3 1.462, C4 1.502, H20 1.085

SMILES: OCC[SiH2]C[C@@H]1CO1

Atoms in the order of the SMILES: O8, C9, C13, Si16, C4, C18, C3, O2